Computed bonds broken and formed (gas phase, 298.15 K, bond dissociation enthalpies in kJ/mol, ±2 kJ/mol):

CC(C)c1cc(S)ccn1 + [H][H] -> C + CCc1cc(S)ccn1; broken C-C in CC(C)c1cc(S)ccn1 324.1, H-H in [H][H] 435.4; formed C-H in C 438.0, C-H in CCc1cc(S)ccn1 367.5; ΔH 759.5 - 805.5 = -46.0 kJ/mol

O=[N+]([O-])c1ccc(CC(Cl)[N+](=O)[O-])cc1 + Br -> O=[N+]([O-])c1ccc(CBr)cc1 + O=[N+]([O-])CCl; broken C-C in O=[N+]([O-])c1ccc(CC(Cl)[N+](=O)[O-])cc1 307.7, Br-H in Br 364.7; formed C-Br in O=[N+]([O-])c1ccc(CBr)cc1 238.6, C-H in O=[N+]([O-])CCl 391.6; ΔH 672.4 - 630.2 = 42.2 kJ/mol

C#CCC(C=C)CCCC + ClCl -> C#CCC(C=C)CCC(C)Cl + Cl; broken C-H in C#CCC(C=C)CCCC 412.8, Cl-Cl in ClCl 242.0; formed C-Cl in C#CCC(C=C)CCC(C)Cl 356.4, H-Cl in Cl 431.1; ΔH 654.8 - 787.5 = -132.7 kJ/mol